## Conformers of Br/N=C/C=C\c1ccccc1, computed (isolated molecules, atoms numbered as in the SMILES, hydrogens last, ±0.1 kcal/mol)

conformer	shape	energy above the lowest (kcal/mol)
1	N2-C3-C4-C5 -172°; C4-C5-C6-C7 41°	0.00
2	N2-C3-C4-C5 180°; C4-C5-C6-C7 -91°	1.67